# Computed effects of one substituent (isolated molecules, 298.15 K, ±2 kJ/mol)

## Bond dissociation enthalpy

{"substituent": "carboxy", "molecule": "O=C(O)COC(=O)c1cccc(CO)c1", "product": "[CH2]C(=O)O + [O]C(=O)c1cccc(CO)c1", "bond_dissociation_enthalpy_kj_per_mol": 346.3}
{"substituent": "H", "molecule": "COC(=O)c1cccc(CO)c1", "product": "[CH3] + [O]C(=O)c1cccc(CO)c1", "bond_dissociation_enthalpy_kj_per_mol": 367.0}
{"substituent": "methyl", "molecule": "CCOC(=O)c1cccc(CO)c1", "product": "[CH2]C + [O]C(=O)c1cccc(CO)c1", "bond_dissociation_enthalpy_kj_per_mol": 375.4}
{"substituent": "acetamido", "molecule": "CC(=O)NCOC(=O)c1cccc(CO)c1", "product": "[CH2]NC(C)=O + [O]C(=O)c1cccc(CO)c1", "bond_dissociation_enthalpy_kj_per_mol": 363.8}
{"substituent": "bromo", "molecule": "O=C(OCBr)c1cccc(CO)c1", "product": "[O]C(=O)c1cccc(CO)c1 + [CH2]Br", "bond_dissociation_enthalpy_kj_per_mol": 355.8}
{"substituent": "isopropyl", "molecule": "CC(C)COC(=O)c1cccc(CO)c1", "product": "[CH2]C(C)C + [O]C(=O)c1cccc(CO)c1", "bond_dissociation_enthalpy_kj_per_mol": 378.2}
{"substituent": "hydroxy", "molecule": "O=C(OCO)c1cccc(CO)c1", "product": "[O]C(=O)c1cccc(CO)c1 + [CH2]O", "bond_dissociation_enthalpy_kj_per_mol": 389.9}
{"substituent": "amino", "molecule": "NCOC(=O)c1cccc(CO)c1", "product": "[CH2]N + [O]C(=O)c1cccc(CO)c1", "bond_dissociation_enthalpy_kj_per_mol": 366.2}

{"substituent": "carbamoyl", "molecule": "NCCNc1cccc(C(N)=O)c1", "product": "[NH]CCN + NC(=O)c1c[c]ccc1", "bond_dissociation_enthalpy_kj_per_mol": 428.4}
{"substituent": "methyl", "molecule": "Cc1cccc(NCCN)c1", "product": "Cc1c[c]ccc1 + [NH]CCN", "bond_dissociation_enthalpy_kj_per_mol": 422.0}
{"substituent": "phenyl", "molecule": "NCCNc1cccc(-c2ccccc2)c1", "product": "[NH]CCN + [c]1cccc(-c2ccccc2)c1", "bond_dissociation_enthalpy_kj_per_mol": 423.9}
{"substituent": "acetoxy", "molecule": "CC(=O)Oc1cccc(NCCN)c1", "product": "CC(=O)Oc1c[c]ccc1 + [NH]CCN", "bond_dissociation_enthalpy_kj_per_mol": 426.3}
{"substituent": "isopropyl", "molecule": "CC(C)c1cccc(NCCN)c1", "product": "CC(C)c1c[c]ccc1 + [NH]CCN", "bond_dissociation_enthalpy_kj_per_mol": 422.1}
{"substituent": "tert-butyl", "molecule": "CC(C)(C)c1cccc(NCCN)c1", "product": "CC(C)(C)c1c[c]ccc1 + [NH]CCN", "bond_dissociation_enthalpy_kj_per_mol": 421.7}
{"substituent": "methylthio", "molecule": "CSc1cccc(NCCN)c1", "product": "CSc1c[c]ccc1 + [NH]CCN", "bond_dissociation_enthalpy_kj_per_mol": 422.8}
{"substituent": "hydroxymethyl", "molecule": "NCCNc1cccc(CO)c1", "product": "[NH]CCN + OCc1c[c]ccc1", "bond_dissociation_enthalpy_kj_per_mol": 424.5}

## Deprotonation enthalpy

{"substituent": "4-cyanophenyl", "molecule": "N#Cc1ccc(CC(=O)CO)cc1", "product": "N#Cc1ccc(CC(=O)[CH-]O)cc1", "deprotonation_enthalpy_kj_per_mol": 1456.0}
{"substituent": "vinyl", "molecule": "C=CCC(=O)CO", "product": "C=CCC(=O)[CH-]O", "deprotonation_enthalpy_kj_per_mol": 1501.7}
{"substituent": "2-furyl", "molecule": "O=C(CO)Cc1ccco1", "product": "O=C([CH-]O)Cc1ccco1", "deprotonation_enthalpy_kj_per_mol": 1490.7}
{"substituent": "carbamoyl", "molecule": "NC(=O)CC(=O)CO", "product": "NC(=O)CC(=O)[CH-]O", "deprotonation_enthalpy_kj_per_mol": 1445.1}
{"substituent": "chloro", "molecule": "O=C(CO)CCl", "product": "O=C([CH-]O)CCl", "deprotonation_enthalpy_kj_per_mol": 1470.2}
{"substituent": "cyclobutyl", "molecule": "O=C(CO)CC1CCC1", "product": "O=C([CH-]O)CC1CCC1", "deprotonation_enthalpy_kj_per_mol": 1507.9}
{"substituent": "cyano", "molecule": "N#CCC(=O)CO", "product": "N#CCC(=O)[CH-]O", "deprotonation_enthalpy_kj_per_mol": 1450.4}
{"substituent": "methoxy", "molecule": "COCC(=O)CO", "product": "COCC(=O)[CH-]O", "deprotonation_enthalpy_kj_per_mol": 1496.4}